Conformers of C=CC(=O)/C=C\[C@@H](O)C(=C)C, computed (isolated molecules, atoms numbered as in the SMILES, hydrogens last, from a machine-learned potential, ±0.1 kcal/mol):

{"conformer": "1", "shape": "C1-C2-C3-O4 169°; C2-C3-C5-C6 153°; C5-C6-C7-O8 78°; C6-C7-O8-H18 -69°; C6-C7-C9-C10 -116°; hydrogen bond O8-H···O4 2.02 Å", "relative_energy_kcal_per_mol": 0.00}
{"conformer": "2", "shape": "C1-C2-C3-O4 -1°; C2-C3-C5-C6 160°; C5-C6-C7-O8 73°; C6-C7-O8-H18 -71°; C6-C7-C9-C10 -115°; hydrogen bond O8-H···O4 1.98 Å", "relative_energy_kcal_per_mol": 0.08}
{"conformer": "3", "shape": "C1-C2-C3-O4 1°; C2-C3-C5-C6 173°; C5-C6-C7-O8 -28°; C6-C7-O8-H18 46°; C6-C7-C9-C10 104°; hydrogen bond O8-H···O4 1.74 Å", "relative_energy_kcal_per_mol": 0.52}
{"conformer": "4", "shape": "C1-C2-C3-O4 170°; C2-C3-C5-C6 152°; C5-C6-C7-O8 79°; C6-C7-O8-H18 -70°; C6-C7-C9-C10 23°; hydrogen bond O8-H···O4 2.04 Å", "relative_energy_kcal_per_mol": 0.80}
{"conformer": "5", "shape": "C1-C2-C3-O4 168°; C2-C3-C5-C6 162°; C5-C6-C7-O8 -22°; C6-C7-O8-H18 49°; C6-C7-C9-C10 103°; hydrogen bond O8-H···O4 1.77 Å", "relative_energy_kcal_per_mol": 0.91}